**Computed electron affinities of radicals (isolated molecules, 298.15 K, ±0.6 kcal/mol)**

radical,anion,electron affinity (kcal/mol)
O=S(=O)(C#Cc1cnc2c(c1)CC2)[N]C1CC2CCCCC21,O=S(=O)(C#Cc1cnc2c(c1)CC2)[N-]C1CC2CCCCC21,80.6
[CH2]S(=O)C(CC1CCC1)=NC,[CH2-]S(=O)C(CC1CCC1)=NC,47.3